Computed geometry and vibrations (gas phase, Å, at the energy minimum)

**CCc1ccc(Br)nn1, C6H7BrN2**

Frequencies (harmonic, cm-1): 29, 72, 189, 197, 251, 296, 352, 385, 416, 542, 628, 646, 777, 794, 810, 852, 986, 996, 1047, 1066, 1083, 1096, 1153, 1175, 1250, 1277, 1352, 1372, 1413, 1448, 1491, 1506, 1515, 1581, 1616, 3041, 3055, 3107, 3126, 3131, 3192, 3222
Zero-point energy: 3.319 eV
Entropy at 298.15 K (vibrations below 60 cm^-1 counted as 60): 392.8 J/(mol K)
Rotational constants (GHz): 4.493, 0.478, 0.451

16
C6H7BrN2
C 2.364 1.041 0.088
H -2.876 -1.671 0.732
H -0.747 1.449 -1.090
H -1.455 -1.352 1.731
C 0.139 1.005 -0.658
H -0.760 -2.235 -0.489
H -2.309 -0.016 0.958
H 1.379 2.770 -0.752
N 1.211 -0.925 0.263
N 2.338 -0.225 0.446
H -1.629 -0.929 -1.296
C -1.988 -1.050 0.831
C 1.289 1.730 -0.478
C 0.140 -0.343 -0.270
C -1.084 -1.200 -0.391
Br 3.990 1.951 0.376

**CCc1ccc(C#N)nn1, C7H7N3**

Frequencies (harmonic, cm-1): 29, 72, 149, 176, 228, 294, 363, 370, 436, 515, 548, 585, 657, 702, 794, 798, 834, 863, 989, 1001, 1055, 1079, 1089, 1115, 1172, 1230, 1260, 1282, 1357, 1380, 1414, 1457, 1491, 1507, 1515, 1590, 1626, 2292, 3043, 3059, 3110, 3129, 3134, 3198, 3218
Zero-point energy: 3.546 eV
Entropy at 298.15 K (vibrations below 60 cm^-1 counted as 60): 392.3 J/(mol K)
Rotational constants (GHz): 4.496, 0.728, 0.667

17
C7H7N3
C 0.204 1.098 -0.163
N -1.843 1.967 4.077
H 0.494 -2.126 -2.947
N -0.389 -0.392 2.078
H -0.648 -2.217 -1.603
C 1.112 -1.033 -1.182
C -0.683 0.908 2.011
H 1.807 -0.389 -1.721
C -0.405 1.713 0.904
H -0.662 2.762 0.908
N 0.201 -0.973 1.042
H 0.458 1.643 -1.061
C 0.040 -1.562 -2.135
C -1.323 1.469 3.172
H 1.676 -1.861 -0.758
C 0.495 -0.265 -0.054
H -0.534 -0.744 -2.568

**CCc1ccc(C(=O)O)nn1, C7H8N2O2**

Frequencies (harmonic, cm-1): 30, 74, 99, 181, 189, 235, 317, 367, 374, 398, 526, 549, 618, 661, 728, 748, 754, 796, 820, 838, 882, 990, 1017, 1057, 1084, 1088, 1105, 1158, 1195, 1250, 1275, 1292, 1362, 1387, 1414, 1430, 1478, 1492, 1507, 1516, 1607, 1630, 1837, 3042, 3058, 3109, 3127, 3133, 3194, 3224, 3606
Zero-point energy: 4.020 eV
Entropy at 298.15 K (vibrations below 60 cm^-1 counted as 60): 410.6 J/(mol K)
Rotational constants (GHz): 3.251, 0.599, 0.532

19
C7H8N2O2
H 2.522 0.473 -1.300
H 0.875 0.198 2.028
H -2.631 -1.877 -1.729
N 0.169 -0.324 -1.220
C 0.819 0.074 -0.125
H 2.807 0.569 0.439
H 1.430 2.678 0.533
O -3.398 -2.176 1.139
C -2.823 -1.902 0.122
O -3.286 -2.210 -1.089
H -1.355 -1.008 2.245
C 0.315 -0.140 1.167
N -0.996 -0.949 -1.091
C -0.887 -0.790 1.297
C 2.101 0.813 -0.356
H 2.800 2.853 -0.563
H 1.181 2.574 -1.210
C -1.508 -1.178 0.111
C 1.864 2.322 -0.400

**CCc1ccc(C)nn1, C7H10N2**

Frequencies (harmonic, cm-1): 30, 57, 96, 210, 219, 308, 343, 401, 417, 486, 565, 653, 737, 780, 794, 839, 850, 988, 996, 997, 1057, 1066, 1088, 1092, 1106, 1180, 1256, 1266, 1291, 1361, 1382, 1412, 1415, 1474, 1490, 1496, 1497, 1506, 1516, 1597, 1640, 3039, 3046, 3052, 3104, 3110, 3122, 3129, 3156, 3180, 3196
Zero-point energy: 4.345 eV
Entropy at 298.15 K (vibrations below 60 cm^-1 counted as 60): 391.4 J/(mol K)
Rotational constants (GHz): 4.508, 1.003, 0.890

19
C7H10N2
H -0.487 -0.228 3.028
C 1.062 -0.025 -1.612
H -2.122 -0.786 3.385
H 3.076 -0.180 -2.327
C 1.096 1.035 -0.696
H 2.002 0.734 -3.380
C -1.352 -0.749 2.617
H -1.051 -1.768 2.380
H 1.865 -1.030 -3.301
H 1.853 1.802 -0.776
N -0.792 -0.955 -0.589
C 2.061 -0.133 -2.722
H -2.204 0.961 1.610
C -1.868 -0.047 1.362
H -2.715 -0.594 0.952
C 0.139 1.062 0.286
H 0.101 1.853 1.024
N 0.142 -0.983 -1.546
C -0.807 0.030 0.304

**CCc1ccc(C=O)nn1, C7H8N2O**

Frequencies (harmonic, cm-1): 30, 70, 143, 187, 223, 238, 329, 368, 416, 438, 554, 624, 662, 763, 789, 796, 854, 864, 989, 1009, 1026, 1056, 1081, 1088, 1111, 1177, 1238, 1266, 1288, 1359, 1378, 1406, 1414, 1470, 1491, 1506, 1516, 1601, 1627, 1761, 2997, 3042, 3057, 3109, 3127, 3132, 3191, 3214
Zero-point energy: 3.848 eV
Entropy at 298.15 K (vibrations below 60 cm^-1 counted as 60): 396.3 J/(mol K)
Rotational constants (GHz): 4.238, 0.723, 0.656

18
C7H8N2O
H 2.222 1.298 -0.850
H -0.059 0.890 -1.853
C 1.368 2.357 0.827
H 0.998 2.140 1.828
H -1.961 -0.799 -1.897
N -0.431 -1.669 0.969
N 0.569 -0.792 0.995
H 0.566 2.837 0.266
H 2.613 0.598 0.722
C -1.295 -1.654 -0.041
C -2.359 -2.689 0.036
H -2.300 -3.337 0.923
C 0.694 0.098 0.007
O -3.218 -2.811 -0.805
H 2.193 3.062 0.910
C 1.825 1.071 0.140
C -0.198 0.153 -1.074
C -1.227 -0.753 -1.105

**CCc1ccc(Cc2ccccc2)nn1, C13H14N2**

Frequencies (harmonic, cm-1): 17, 26, 30, 40, 102, 197, 208, 227, 262, 337, 355, 400, 410, 427, 458, 513, 560, 628, 630, 654, 711, 732, 768, 792, 802, 830, 847, 862, 872, 925, 944, 988, 990, 997, 1007, 1018, 1050, 1057, 1079, 1089, 1100, 1108, 1165, 1174, 1190, 1200, 1226, 1250, 1264, 1287, 1320, 1343, 1362, 1367, 1394, 1412, 1477, 1483, 1489, 1490, 1506, 1515, 1532, 1596, 1633, 1637, 1653, 3039, 3053, 3055, 3105, 3113, 3123, 3129, 3168, 3174, 3180, 3185, 3196, 3196, 3206
Zero-point energy: 6.567 eV
Entropy at 298.15 K (vibrations below 60 cm^-1 counted as 60): 480.7 J/(mol K)
Rotational constants (GHz): 1.329, 0.300, 0.284

29
C13H14N2
H -3.112 2.001 -4.011
H -1.011 0.993 3.949
H 2.744 -1.126 0.524
H 0.681 -1.971 -0.882
C -0.219 0.818 -2.559
C 1.222 -1.808 2.522
H -0.629 2.277 -4.025
C 0.429 0.458 2.455
H -1.037 -1.255 4.988
H 0.436 1.438 1.995
C 0.403 -2.065 3.619
C -0.387 0.205 3.550
C -0.402 -1.059 4.135
C 1.282 0.063 -0.480
N 1.201 1.348 -0.813
C -0.168 -0.548 -2.253
C -2.505 1.596 -3.204
C 2.113 -0.261 0.731
H 0.399 -3.048 4.069
H -1.071 0.637 -4.501
H 2.759 0.594 0.927
C -1.073 1.347 -3.673
H -2.511 2.307 -2.378
H 1.853 -2.594 2.125
H -2.970 0.673 -2.858
C 1.244 -0.548 1.932
N 0.449 1.725 -1.852
H -0.720 -1.263 -2.848
C 0.599 -0.936 -1.184